**Enthalpies of homolysis, computed (isolated molecules, 298.15 K, some bonds left out, machine-learned potential, ±0.019 eV)**

**COC(=O)C1CCCC(F)O1**

bond	radicals formed	enthalpy of homolysis (eV)
C-O	[CH3] + [O]C(=O)C1CCCC(F)O1	3.811
C-O	C[O] + O=[C]C1CCCC(F)O1	4.299
C-C	CO[C]=O + FC1CCC[CH]O1	3.847
C-F	COC(=O)C1CCC[CH]O1 + [F]	5.138
C-H	[CH2]OC(=O)C1CCCC(F)O1 + [H]	4.316
C-H	COC(=O)C1[CH]CCC(F)O1 + [H]	4.376
C-H	COC(=O)C1C[CH]CC(F)O1 + [H]	4.338
C-H	COC(=O)C1CC[CH]C(F)O1 + [H]	4.381
C-H	COC(=O)C1CCC[C](F)O1 + [H]	4.303

**CS(=O)C(C)(O)O**

bond	radicals formed	enthalpy of homolysis (eV)
C-S	[CH3] + CC(O)(O)[S]=O	2.487
C-S	C[S]=O + C[C](O)O	2.345
C-C	CS(=O)[C](O)O + [CH3]	3.854
C-O	C[C](O)S(C)=O + [OH]	4.191
C-H	[CH2]S(=O)C(C)(O)O + [H]	4.383
C-H	[CH2]C(O)(O)S(C)=O + [H]	4.402

**CC(N=O)B(O)O**

bond	radicals formed	enthalpy of homolysis (eV)
C-C	[CH3] + O=N[CH]B(O)O	2.368
C-N	C[CH]B(O)O + [N]=O	1.525
C-B	C[CH]N=O + O[B]O	3.141
B-O	CC([B]O)N=O + [OH]	6.492
C-H	[CH2]C(N=O)B(O)O + [H]	4.396
C-H	C[C](N=O)B(O)O + [H]	2.747